# Calculated bond strengths (gas phase, 298.15 K, ±0.5 kcal/mol)

## C=CC(OC=N)N(C)C

bond	radicals formed	bond dissociation enthalpy (kcal/mol)
C-H	[CH]=CC(OC=N)N(C)C + hydrogen atom, [H]	111.8
C-H	C=[C]C(OC=N)N(C)C + hydrogen atom, [H]	109.8
C-H	C=CC(O[C]=N)N(C)C + hydrogen atom, [H]	99.1
N-H	C=CC(OC=[N])N(C)C + hydrogen atom, [H]	98.6
C-O	C=CC([O])N(C)C + [CH]=N	98.0
C-C	vinyl radical, [CH]=C + CN(C)[CH]OC=N	96.4
C-H	[CH2]N(C)C(C=C)OC=N + hydrogen atom, [H]	93.7
C-H	C=C[C](OC=N)N(C)C + hydrogen atom, [H]	84.3
C-N	C=CC([N]C)OC=N + methyl radical, [CH3]	80.5
C-N	C=C[CH]OC=N + C[N]C	67.7
C-O	C=C[CH]N(C)C + N=C[O]	65.0

## C=CC(OC=N)P(C)C

bond	radicals formed	bond dissociation enthalpy (kcal/mol)
C-H	[CH]=CC(OC=N)P(C)C + hydrogen atom, [H]	112.3
C-H	C=[C]C(OC=N)P(C)C + hydrogen atom, [H]	110.0
C-H	C=CC(O[C]=N)P(C)C + hydrogen atom, [H]	100.5
N-H	C=CC(OC=[N])P(C)C + hydrogen atom, [H]	99.3
C-H	[CH2]P(C)C(C=C)OC=N + hydrogen atom, [H]	97.9
C-C	vinyl radical, [CH]=C + CP(C)[CH]OC=N	96.0
C-O	C=CC([O])P(C)C + [CH]=N	87.8
C-H	C=C[C](OC=N)P(C)C + hydrogen atom, [H]	84.3
C-P	C=CC(OC=N)[P]C + methyl radical, [CH3]	74.7
C-O	C=C[CH]P(C)C + N=C[O]	64.4
C-P	C=C[CH]OC=N + C[P]C	55.8